# Calculated enthalpies of isomers (gas phase, 298.15 K)

## C8H16N2O2 (±2 kJ/mol)

| isomer | ΔH relative to the lowest isomer listed (kJ/mol) |
| --- | --- |
| CC(=O)N[C@H]1CCC[C@@H](CN)O1 | 0.0 |
| CN(C)[C@H]1CCC[C@@H](C(N)=O)O1 | 27.8 |
| CC(=O)N[C@H]1CO[C@@H](N(C)C)C1 | 61.3 |
| CC(=O)N[C@H]1C[C@H](N(C)C)CO1 | 74.1 |
| CN(C)[C@H](NC1CCC1)C(=O)O | 132.6 |

## C10H13F6N (±1.1 kJ/mol)

| isomer | ΔH relative to the lowest isomer listed (kJ/mol) |
| --- | --- |
| FC(F)[C@]12CCCC[C@H]1[C@](F)(C(F)(F)F)NC2 | 0.0 |
| FC(F)[C@]12CCCC[C@H]1[C@@](F)(C(F)(F)F)NC2 | 4.6 |
| FC(F)[C@]12CCCC[C@@H]1[C@@](F)(C(F)(F)F)NC2 | 15.3 |
| FC(F)[C@]12CCCC[C@@H]1[C@](F)(C(F)(F)F)NC2 | 21.7 |

## C7H10F2N2O (±0.9 kJ/mol)

| isomer | ΔH relative to the lowest isomer listed (kJ/mol) |
| --- | --- |
| CO[C@]1(C(F)F)C[C@H](C#N)CN1 | 0.0 |
| CO[C@]1(C(F)F)C[C@@H](C#N)CN1 | 0.1 |

## C6H10S2 (±0.8 kJ/mol)

| isomer | ΔH relative to the lowest isomer listed (kJ/mol) |
| --- | --- |
| C1C[C@H]2S[C@H]2CCS1 | 0.0 |
| C1C[C@H]2S[C@@H]2CCS1 | 26.9 |

## C17H26N2OS (±1.3 kJ/mol)

| isomer | ΔH relative to the lowest isomer listed (kJ/mol) |
| --- | --- |
| CC(C)CN(C)[C@]1([C@@H](C)[C@@H]2COCc3cccnc32)CS1 | 0.0 |
| CC(C)CN(C)[C@]1([C@@H](C)[C@H]2COCc3cccnc32)CS1 | 0.0 |
| CC(C)CN(C)[C@]1([C@H](C)[C@@H]2COCc3cccnc32)CS1 | 4.2 |
| CC(C)CN(C)[C@]1([C@H](C)[C@H]2COCc3cccnc32)CS1 | 7.3 |

## C6H9NO3 (±0.8 kJ/mol)

| isomer | ΔH relative to the lowest isomer listed (kJ/mol) |
| --- | --- |
| CC(=O)O/C=C/C=N/CO | 0.0 |
| CC(=O)O/C=C\C=N\CO | 2.3 |
| CC(=O)O/C=C\C=N/CO | 12.7 |

## C6H9F3N2O3 (±1 kJ/mol)

| isomer | ΔH relative to the lowest isomer listed (kJ/mol) |
| --- | --- |
| O/N=C/[C@H]1CCO[C@H](OC(F)(F)F)N1 | 0.0 |
| O/N=C\[C@H]1CCO[C@H](OC(F)(F)F)N1 | 3.6 |
| O/N=C/[C@H]1CCO[C@@H](OC(F)(F)F)N1 | 5.7 |
| O/N=C\[C@H]1CCO[C@@H](OC(F)(F)F)N1 | 8.5 |

## C4H8BNO2 (±0.8 kJ/mol)

| isomer | ΔH relative to the lowest isomer listed (kJ/mol) |
| --- | --- |
| C=C[C@H]1C[N@@]1B(O)O | 0.0 |
| C=C[C@H]1C[N@]1B(O)O | 0.0 |